Calculated vibrations (isolated molecules, harmonic)

CCO[C@@H](Cl)Nc1nnns1, C4H7ClN4OS:

Harmonic vibrations (cm^-1): 37, 48, 61, 88, 129, 204, 242, 255, 294, 330, 352, 457, 520, 548, 563, 599, 656, 694, 698, 821, 826, 927, 944, 1070, 1108, 1122, 1165, 1186, 1199, 1240, 1306, 1314, 1322, 1368, 1411, 1443, 1495, 1504, 1511, 1532, 1558, 3029, 3056, 3089, 3122, 3138, 3144, 3619
Zero-point energy: 3.493 eV
Entropy at 298.15 K (vibrations below 60 cm^-1 counted as 60): 450.3 J/(mol K)
Rotational constants (GHz): 1.949, 0.392, 0.368

Fc1cc(OC(F)(F)F)no1, C4HF4NO2:

Harmonic vibrations (cm^-1): 33, 79, 133, 210, 292, 360, 386, 462, 479, 550, 626, 656, 672, 700, 718, 770, 802, 915, 964, 1016, 1065, 1189, 1241, 1266, 1303, 1347, 1512, 1575, 1700, 3312
Zero-point energy: 1.632 eV
Entropy at 298.15 K (vibrations below 60 cm^-1 counted as 60): 389.3 J/(mol K)
Rotational constants (GHz): 3.540, 0.577, 0.543

CC(C)/C=C/[C@@H](C=O)Oc1ccccc1, C13H16O2:

Harmonic vibrations (cm^-1): 28, 29, 54, 59, 93, 110, 128, 144, 222, 227, 248, 262, 294, 342, 360, 382, 419, 448, 472, 514, 546, 598, 619, 683, 702, 764, 830, 834, 835, 876, 901, 907, 933, 973, 975, 977, 997, 1003, 1015, 1023, 1046, 1100, 1104, 1136, 1140, 1171, 1176, 1195, 1210, 1272, 1275, 1290, 1321, 1327, 1345, 1347, 1359, 1379, 1401, 1401, 1420, 1492, 1493, 1496, 1508, 1516, 1532, 1638, 1650, 1719, 1788, 2958, 3029, 3030, 3032, 3036, 3102, 3108, 3116, 3119, 3139, 3158, 3185, 3192, 3205, 3212, 3220
Zero-point energy: 7.062 eV
Entropy at 298.15 K (vibrations below 60 cm^-1 counted as 60): 522.9 J/(mol K)
Rotational constants (GHz): 0.654, 0.415, 0.292

CC(C)/C=C\[C@@H](C=O)Oc1ccccc1, C13H16O2:

Harmonic vibrations (cm^-1): 25, 44, 57, 63, 79, 94, 163, 172, 228, 228, 245, 276, 306, 348, 358, 371, 420, 435, 515, 544, 568, 597, 624, 656, 704, 752, 765, 833, 836, 845, 904, 933, 949, 964, 976, 981, 999, 1000, 1014, 1045, 1062, 1090, 1100, 1111, 1136, 1171, 1183, 1199, 1202, 1266, 1270, 1280, 1322, 1331, 1341, 1358, 1364, 1393, 1401, 1418, 1437, 1492, 1493, 1497, 1509, 1517, 1533, 1638, 1652, 1704, 1780, 2942, 3030, 3031, 3055, 3065, 3103, 3109, 3116, 3127, 3134, 3182, 3186, 3194, 3206, 3213, 3220
Zero-point energy: 7.072 eV
Entropy at 298.15 K (vibrations below 60 cm^-1 counted as 60): 519.7 J/(mol K)
Rotational constants (GHz): 1.435, 0.269, 0.257

NC[SiH2]OCCCO, C4H13NO2Si:

Harmonic vibrations (cm^-1): 40, 90, 102, 152, 195, 210, 226, 253, 311, 376, 390, 536, 572, 645, 723, 740, 767, 802, 824, 888, 920, 957, 974, 992, 1046, 1067, 1110, 1121, 1124, 1150, 1236, 1264, 1268, 1326, 1361, 1392, 1404, 1431, 1467, 1484, 1494, 1512, 1522, 1666, 2228, 2259, 2984, 3025, 3029, 3038, 3062, 3073, 3081, 3094, 3493, 3559, 3573
Zero-point energy: 4.874 eV
Entropy at 298.15 K (vibrations below 60 cm^-1 counted as 60): 415.0 J/(mol K)
Rotational constants (GHz): 2.159, 1.269, 0.893